Computed bonds broken and formed (gas phase, 298.15 K, bond dissociation enthalpies in kJ/mol, machine-learned potential, ±2 kJ/mol)

CC#CC=CC(=O)O + hydrogen chloride (Cl) -> chloromethane (CCl) + C#CC=CC(=O)O
Broken: C-C in CC#CC=CC(=O)O 532.1, Cl-H in hydrogen chloride (Cl) 431.1
Formed: C-Cl in chloromethane (CCl) 349.7, C-H in C#CC=CC(=O)O 560.4
ΔH = 963.2 - 910.1 = 53.1 kJ/mol